Computed deprotonation enthalpies (isolated molecules, 298.15 K, ±0.6 kcal/mol)

C=Cc1cccc2cc([N+](=O)[O-])[nH]c12

| ion formed | atom | deprotonation enthalpy (kcal/mol) |
| --- | --- | --- |
| C=Cc1cccc2cc([N+](=O)[O-])[n-]c12 | N | 329.3 |

CC(=O)Nc1cc2cccc(C(=O)O)c2[nH]1

| ion formed | atom | deprotonation enthalpy (kcal/mol) |
| --- | --- | --- |
| CC(=O)Nc1cc2cccc(C(=O)[O-])c2[nH]1 | O | 333.8 |
| CC(=O)[N-]c1cc2cccc(C(=O)O)c2[nH]1 | N | 334.7 |
| CC(=O)Nc1cc2cccc(C(=O)O)c2[n-]1 | N | 340.6 |
| [CH2-]C(=O)Nc1cc2cccc(C(=O)O)c2[nH]1 | C | 355.5 |

CC(=O)Nc1cc2cccc(C(C)(C)C)c2[nH]1

| ion formed | atom | deprotonation enthalpy (kcal/mol) |
| --- | --- | --- |
| CC(=O)[N-]c1cc2cccc(C(C)(C)C)c2[nH]1 | N | 336.5 |
| CC(=O)Nc1cc2cccc(C(C)(C)C)c2[n-]1 | N | 339.0 |
| [CH2-]C(=O)Nc1cc2cccc(C(C)(C)C)c2[nH]1 | C | 356.3 |